Reaction enthalpies from bond strengths (computed, isolated molecules, 298.15 K, bond dissociation enthalpies in kJ/mol, from a machine-learned potential, ±2 kJ/mol):

CCN(C)C=O + hydrogen bromide (Br) -> bromomethane (CBr) + CCNC=O: ΔH 2 kJ/mol
  broken: C-N in CCN(C)C=O 387, Br-H in hydrogen bromide (Br) 365
  formed: C-Br in bromomethane (CBr) 294, N-H in CCNC=O 456

CCCC(O)C[N+](=O)[O-] + hydrogen ([H][H]) -> water (O) + CCCCC[N+](=O)[O-]: ΔH -74 kJ/mol
  broken: O-C in CCCC(O)C[N+](=O)[O-] 404, H-H in hydrogen ([H][H]) 435
  formed: O-H in water (O) 496, C-H in CCCCC[N+](=O)[O-] 417

CC(C(=O)NCCl)C(C)(C)C + chlorine (ClCl) -> CC(C(=O)NC(Cl)Cl)C(C)(C)C + hydrogen chloride (Cl): ΔH -108 kJ/mol
  broken: C-H in CC(C(=O)NCCl)C(C)(C)C 398, Cl-Cl in chlorine (ClCl) 242
  formed: C-Cl in CC(C(=O)NC(Cl)Cl)C(C)(C)C 317, H-Cl in hydrogen chloride (Cl) 431